**Tautomers, computed (isolated molecules, 298.15 K, machine-learned potential, ±1.5 kJ/mol)**

tautomer A           tautomer B       ΔH (A to B) (kJ/mol)  ΔG (A to B) (kJ/mol)
NN=c1cccn[nH]1       NNc1cccnn1       -10.8                 -9.5
N=NC1=CC=CNN1        NNc1cccnn1       -131.1                -132.2
NN=C1CC=CO1          NNc1ccco1        3.0                   2.9
NN=C1CC=NN1          NNc1ccn[nH]1     -38.4                 -37.8
NNc1cc[nH]n1         NNc1ccn[nH]1     10.6                  10.8
NNC1=NN=CC1          NNc1ccn[nH]1     -49.4                 -48.7
NN=c1cc[nH][nH]1     NNc1ccn[nH]1     -57.4                 -59.0
NN=c1cc[nH]c(CCO)n1  NNc1ccnc(CCO)n1  -38.6                 -39.2
NNC1=NC(=CCO)NC=C1   NNc1ccnc(CCO)n1  -83.8                 -82.8
NNC1=CC=NC(=CCO)N1   NNc1ccnc(CCO)n1  -115.7                -115.2
NN=C1C=CNC(=CCO)N1   NNc1ccnc(CCO)n1  -92.7                 -90.4